## Bond strengths, computed (isolated molecules, 298.15 K, ±0.02 eV)

### CC(C)(C)C1CC(Cc2ccccc2)CCC1=O

bond	radicals formed	bond dissociation enthalpy (eV)
C-C	tert-butyl radical (C[C](C)C) + O=C1[CH]CC(Cc2ccccc2)CC1	3.277
C-C	CC(C)(C)C1C[CH]CCC1=O + benzyl radical ([CH2]c1ccccc1)	3.379
C-C	methyl radical ([CH3]) + C[C](C)C1CC(Cc2ccccc2)CCC1=O	3.689
C-H	CC(C)(C)[C]1CC(Cc2ccccc2)CCC1=O + hydrogen atom ([H])	3.858
C-H	CC(C)(C)C1CC([CH]c2ccccc2)CCC1=O + hydrogen atom ([H])	3.895
C-H	CC(C)(C)C1CC(Cc2ccccc2)C[CH]C1=O + hydrogen atom ([H])	3.998
C-H	CC(C)(C)C1C[C](Cc2ccccc2)CCC1=O + hydrogen atom ([H])	4.242
C-H	CC(C)(C)C1[CH]C(Cc2ccccc2)CCC1=O + hydrogen atom ([H])	4.260
C-H	CC(C)(C)C1CC(Cc2ccccc2)[CH]CC1=O + hydrogen atom ([H])	4.293
C-H	[CH2]C(C)(C)C1CC(Cc2ccccc2)CCC1=O + hydrogen atom ([H])	4.433
C-C	[CH2]C1CCC(=O)C(C(C)(C)C)C1 + phenyl radical ([c]1ccccc1)	4.511
C-H	CC(C)(C)C1CC(Cc2[c]cccc2)CCC1=O + hydrogen atom ([H])	4.873
C-H	CC(C)(C)C1CC(Cc2c[c]ccc2)CCC1=O + hydrogen atom ([H])	4.878
C-H	CC(C)(C)C1CC(Cc2cc[c]cc2)CCC1=O + hydrogen atom ([H])	4.898

### CC(C)(C)c1ccc(C#N)cc1CN

bond	radicals formed	bond dissociation enthalpy (eV)
C-N	[CH2]c1cc(C#N)ccc1C(C)(C)C + amino radical ([NH2])	3.147
C-C	methyl radical ([CH3]) + C[C](C)c1ccc(C#N)cc1CN	3.225
C-H	CC(C)(C)c1ccc(C#N)cc1[CH]N + hydrogen atom ([H])	3.452
C-C	CC(C)(C)c1[c]cc(C#N)cc1 + [CH2]N	3.849
C-C	tert-butyl radical (C[C](C)C) + N#Cc1cc[c]c(CN)c1	4.032
C-H	[CH2]C(C)(C)c1ccc(C#N)cc1CN + hydrogen atom ([H])	4.332
N-H	CC(C)(C)c1ccc(C#N)cc1C[NH] + hydrogen atom ([H])	4.349
C-H	CC(C)(C)c1[c]cc(C#N)cc1CN + hydrogen atom ([H])	4.779
C-H	CC(C)(C)c1ccc(C#N)[c]c1CN + hydrogen atom ([H])	4.917
C-H	CC(C)(C)c1c[c]c(C#N)cc1CN + hydrogen atom ([H])	4.959
C-C	CC(C)(C)c1cc[c]cc1CN + [C]#N	5.833

### CS(=O)(=O)C1CCC(O)C1

bond	radicals formed	bond dissociation enthalpy (eV)
C-S	methyl radical ([CH3]) + O=[S](=O)C1CCC(O)C1	3.157
C-S	C[S](=O)=O + OC1C[CH]CC1	3.163
C-H	CS(=O)(=O)C1[CH]CC(O)C1 + hydrogen atom ([H])	4.193
C-O	CS(=O)(=O)C1C[CH]CC1 + hydroxyl radical ([OH])	4.195
C-H	CS(=O)(=O)C1CC[C](O)C1 + hydrogen atom ([H])	4.232
C-H	CS(=O)(=O)C1[CH]C(O)CC1 + hydrogen atom ([H])	4.256
C-H	CS(=O)(=O)C1C[CH]C(O)C1 + hydrogen atom ([H])	4.272
C-H	CS(=O)(=O)[C]1CCC(O)C1 + hydrogen atom ([H])	4.297
C-H	[CH2]S(=O)(=O)C1CCC(O)C1 + hydrogen atom ([H])	4.542
O-H	CS(=O)(=O)C1CCC([O])C1 + hydrogen atom ([H])	4.660

### N#CCC=CC=O

bond	radicals formed	bond dissociation enthalpy (eV)
C-H	N#C[CH]C=CC=O + hydrogen atom ([H])	3.491
C-H	N#CCC=C[C]=O + hydrogen atom ([H])	3.920
C-C	[CH2]C#N + [CH]=CC=O	4.074
C-C	[CH]=CCC#N + formyl radical ([CH]=O)	4.217
C-C	[C]#N + [CH2]C=CC=O	4.407
C-H	N#CC[C]=CC=O + hydrogen atom ([H])	4.811
C-H	N#CCC=[C]C=O + hydrogen atom ([H])	4.941

### CCC(=O)c1cccc(C(=O)O)c1

bond	radicals formed	bond dissociation enthalpy (eV)
C-C	ethyl radical ([CH2]C) + O=[C]c1cccc(C(=O)O)c1	3.684
C-C	methyl radical ([CH3]) + [CH2]C(=O)c1cccc(C(=O)O)c1	3.684
C-H	C[CH]C(=O)c1cccc(C(=O)O)c1 + hydrogen atom ([H])	3.962
C-C	CC[C]=O + O=C(O)c1c[c]ccc1	4.259
C-H	[CH2]CC(=O)c1cccc(C(=O)O)c1 + hydrogen atom ([H])	4.414
C-C	CCC(=O)c1c[c]ccc1 + O=[C]O	4.634
C-O	CCC(=O)c1cccc([C]=O)c1 + hydroxyl radical ([OH])	4.765
O-H	CCC(=O)c1cccc(C([O])=O)c1 + hydrogen atom ([H])	4.767
C-H	CCC(=O)c1[c]ccc(C(=O)O)c1 + hydrogen atom ([H])	4.876
C-H	CCC(=O)c1[c]c(C(=O)O)ccc1 + hydrogen atom ([H])	4.899
C-H	CCC(=O)c1c[c]cc(C(=O)O)c1 + hydrogen atom ([H])	4.904
C-H	CCC(=O)c1cc[c]c(C(=O)O)c1 + hydrogen atom ([H])	4.945

### CC(=O)NCC(C)(C)C(F)(F)F

bond	radicals formed	bond dissociation enthalpy (eV)
C-C	[CH2]NC(C)=O + C[C](C)C(F)(F)F	3.587
C-C	methyl radical ([CH3]) + CC(C)(CN[C]=O)C(F)(F)F	3.859
C-C	C[C](CNC(C)=O)C(F)(F)F + methyl radical ([CH3])	3.911
C-H	CC(=O)N[CH]C(C)(C)C(F)(F)F + hydrogen atom ([H])	4.104
C-N	acetyl radical (C[C]=O) + CC(C)(C[NH])C(F)(F)F	4.179
C-N	CC([NH])=O + [CH2]C(C)(C)C(F)(F)F	4.208
C-H	[CH2]C(=O)NCC(C)(C)C(F)(F)F + hydrogen atom ([H])	4.271
C-C	C[C](C)CNC(C)=O + F[C](F)F	4.306
C-H	[CH2]C(C)(CNC(C)=O)C(F)(F)F + hydrogen atom ([H])	4.490
N-H	CC(=O)[N]CC(C)(C)C(F)(F)F + hydrogen atom ([H])	4.675
C-F	CC(=O)NCC(C)(C)[C](F)F + fluorine atom ([F])	5.528